**Reaction thermochemistry, calculated (isolated molecules, 298.15 K, ±2 kJ/mol)**

reaction: type | ΔH (kJ/mol)
BCC1CC1 + chlorine, ClCl -> BCC1CC1Cl + hydrogen chloride, Cl: chlorination of a saturated carbon | -123.8
BCC1CC1 + hydrogen, [H][H] -> BCCCC: opening of the three-membered ring with hydrogen | -152.0
BCC1CCC1 + chlorine, ClCl -> BCC1CCC1Cl + hydrogen chloride, Cl: chlorination of a saturated carbon | -146.4
BCC1CCC1 + chlorine, ClCl -> BCC1CC(Cl)C1 + hydrogen chloride, Cl: chlorination of a saturated carbon | -133.6
BCCC#C + chlorine, ClCl -> BC(Cl)CC#C + hydrogen chloride, Cl: chlorination of a saturated carbon | -128.3
BCCC#C + methane, C -> BC + ethylacetylene, C#CCC: exchange of groups with methane | 2.5